## Tautomers, calculated (isolated molecules, 298.15 K, from a machine-learned potential, ±1.5 kJ/mol)

| tautomer A | tautomer B | ΔH (A to B) (kJ/mol) | ΔG (A to B) (kJ/mol) |
| --- | --- | --- | --- |
| CCC=NC(=O)CO | CCC=NC(O)=CO | 53 | 51 |
| CCC=NC(=O)CO | CCC=NC(O)C=O | 33 | 35 |
| CCC=NC(=O)CSC | CCC=NC(O)=CSC | 41 | 42 |
| COC(=O)C=NC(C)=O | C=C(O)N=CC(=O)OC | 59 | 62 |
| COC=NC(C)=O | C=C(O)N=COC | 66 | 69 |
| CSC=NC(C)=O | C=C(O)N=CSC | 65 | 68 |
| O=C(CO)N=CBr | OC=C(O)N=CBr | 49 | 48 |
| O=C(CO)N=CBr | O=CC(O)N=CBr | 40 | 41 |
| O=C(CO)N=CCCl | OC=C(O)N=CCCl | 42 | 42 |
| O=C(CO)N=CCCl | O=CC(O)N=CCCl | 27 | 30 |
| O=C(O)CC(=O)N=CF | O=C(C=C(O)O)N=CF | 27 | 32 |
| O=C(O)CC(=O)N=CF | O=C(O)C=C(O)N=CF | 5 | 10 |